Calculated conformers (isolated molecules, atoms numbered as in the SMILES, hydrogens last, from a machine-learned potential, ±0.004 eV)

NCc1nc2ccc(Cl)cc2[nH]1:

{"conformer": "1", "shape": "H13-N1-C2-C3 -163°; N1-C2-C3-N4 -155°", "delta_e_ev": 0.000}
{"conformer": "2", "shape": "H13-N1-C2-C3 -57°; N1-C2-C3-N4 0°", "delta_e_ev": 0.088}
{"conformer": "3", "shape": "H13-N1-C2-C3 -58°; N1-C2-C3-N4 76°", "delta_e_ev": 0.119}

NCc1nc2ccc(S)cc2[nH]1:

{"conformer": "1", "shape": "H13-N1-C2-C3 78°; N1-C2-C3-N4 -156°; C7-C8-S9-H19 -68°", "delta_e_ev": 0.000}
{"conformer": "2", "shape": "H13-N1-C2-C3 165°; N1-C2-C3-N4 153°; C7-C8-S9-H19 176°", "delta_e_ev": 0.008}
{"conformer": "3", "shape": "H13-N1-C2-C3 -57°; N1-C2-C3-N4 -1°; C7-C8-S9-H19 -36°", "delta_e_ev": 0.083}
{"conformer": "4", "shape": "H13-N1-C2-C3 -58°; N1-C2-C3-N4 0°; C7-C8-S9-H19 131°", "delta_e_ev": 0.096}

NCc1nc2ccc([N+](=O)[O-])cc2[nH]1:

{"conformer": "1", "shape": "H15-N1-C2-C3 80°; N1-C2-C3-N4 -157°; C7-C8-N9-O10 -177°", "delta_e_ev": 0.000}
{"conformer": "2", "shape": "H15-N1-C2-C3 -59°; N1-C2-C3-N4 -2°; C7-C8-N9-O10 1°", "delta_e_ev": 0.103}